# Isomers of C8H8ClF (computed, gas phase, 298.15 K, machine-learned potential, ±1.9 kJ/mol)

isomer: ΔH relative to the lowest isomer listed (kJ/mol)
FCCc1cccc(Cl)c1: 6.7
Fc1cccc(CCCl)c1: 0.0